Calculated forces (±0.00018 hartree/bohr), one bond to hydrogen stretched or pressed. Atoms in the order of the SMILES, hydrogens last

molecule                bond    relaxed length (bohr)  length (bohr)  force on H, away from its neighbour (hartree/bohr)  energy above the relaxed shape (hartree)
CN(/C=C\Cl)CCO          C7–H17  2.057                  2.675          -0.0868                                             0.0364
C=C/C=C/C(=C)[C@H]1CO1  C4–H14  2.051                  2.256          -0.0530                                             0.0060